Computed geometry of CC(=O)OCC(=O)[C@@H](O)OC(C)=O, C7H10O6 (gas phase, Å, at the energy minimum)

Rotational constants (GHz): 0.983, 0.750, 0.532

23
C7H10O6
O 1.109 1.795 -2.348
H 1.236 2.023 2.112
C -2.362 -0.268 1.617
H -0.425 1.357 -1.116
H -2.771 0.561 2.188
C 0.312 -2.461 -1.357
H -2.701 -0.181 0.586
H 2.002 2.114 -2.162
C 1.420 1.712 0.019
O -0.432 1.055 1.426
C -0.139 -1.037 -1.360
H 1.494 0.325 1.629
C 0.647 1.211 -1.201
C -0.869 -0.218 1.613
O -1.275 -0.656 -1.456
O -0.129 -1.158 1.730
H 1.206 -2.579 -1.963
O 2.405 2.394 -0.133
H -2.687 -1.218 2.025
C 0.978 1.255 1.388
H -0.491 -3.093 -1.721
H 0.554 -2.731 -0.330
O 0.919 -0.201 -1.188